Vibrations, calculated (gas phase, harmonic)

CN1CC[C@@]2(C(=O)O)NCCC[C@@H]2[C@@H]1S, C10H18N2O2S:

Vibrational wavenumbers, cm⁻¹: 20, 77, 141, 148, 168, 192, 204, 221, 250, 260, 267, 297, 337, 357, 373, 392, 414, 458, 489, 506, 521, 572, 592, 613, 647, 680, 726, 780, 804, 813, 862, 888, 902, 905, 951, 961, 1006, 1016, 1062, 1077, 1096, 1105, 1126, 1138, 1149, 1160, 1185, 1195, 1206, 1220, 1222, 1252, 1286, 1305, 1316, 1328, 1333, 1356, 1368, 1370, 1381, 1393, 1402, 1409, 1412, 1459, 1484, 1490, 1493, 1493, 1497, 1507, 1517, 1520, 1786, 2729, 2928, 2969, 2991, 3011, 3037, 3051, 3058, 3065, 3078, 3086, 3088, 3090, 3118, 3122, 3125, 3521, 3764
Zero-point energy: 746 kJ/mol
Entropy at 298.15 K (vibrations below 60 cm^-1 counted as 60): 486.9 J/(mol K)
Rotational constants (GHz): 0.791, 0.479, 0.437

CN1CC[C@@]2(C(=O)O)NCCC[C@@H]2[C@H]1S, C10H18N2O2S:

Vibrational wavenumbers, cm⁻¹: 51, 63, 103, 151, 180, 195, 202, 224, 234, 266, 298, 306, 323, 343, 369, 373, 412, 447, 454, 476, 543, 565, 583, 618, 635, 724, 746, 784, 812, 824, 863, 900, 904, 931, 941, 971, 1004, 1020, 1064, 1080, 1106, 1122, 1124, 1140, 1156, 1167, 1181, 1196, 1198, 1213, 1216, 1259, 1281, 1290, 1305, 1311, 1332, 1343, 1362, 1365, 1385, 1389, 1396, 1403, 1414, 1457, 1487, 1487, 1497, 1502, 1509, 1514, 1518, 1522, 1795, 2689, 2936, 2949, 2958, 2992, 3022, 3039, 3046, 3050, 3079, 3089, 3091, 3092, 3108, 3113, 3156, 3514, 3744
Zero-point energy: 745 kJ/mol
Entropy at 298.15 K (vibrations below 60 cm^-1 counted as 60): 491.3 J/(mol K)
Rotational constants (GHz): 0.789, 0.490, 0.379

CN1CC[C@@]2(C(=O)O)NCCC[C@H]2[C@H]1S, C10H18N2O2S:

Vibrational wavenumbers, cm⁻¹: 71, 73, 116, 148, 178, 196, 209, 237, 267, 280, 305, 319, 339, 352, 372, 375, 393, 446, 460, 511, 545, 577, 645, 657, 722, 733, 767, 777, 821, 856, 871, 912, 924, 935, 945, 972, 992, 1018, 1038, 1059, 1083, 1107, 1118, 1134, 1153, 1175, 1182, 1185, 1200, 1230, 1243, 1256, 1279, 1307, 1312, 1317, 1333, 1357, 1364, 1379, 1382, 1387, 1395, 1412, 1414, 1461, 1485, 1490, 1496, 1506, 1510, 1514, 1516, 1520, 1831, 2697, 2953, 2959, 3013, 3017, 3035, 3048, 3057, 3062, 3080, 3083, 3094, 3104, 3105, 3118, 3161, 3452, 3576
Zero-point energy: 748 kJ/mol
Entropy at 298.15 K (vibrations below 60 cm^-1 counted as 60): 483.5 J/(mol K)
Rotational constants (GHz): 0.733, 0.486, 0.390

CN1CC[C@@]2(NN)CCCCCC[C@H]12, C11H23N3:

Vibrational wavenumbers, cm⁻¹: 79, 84, 149, 156, 191, 196, 216, 251, 258, 271, 278, 296, 330, 349, 382, 397, 449, 470, 500, 510, 555, 570, 623, 730, 745, 794, 818, 843, 866, 873, 930, 945, 954, 976, 989, 1000, 1018, 1029, 1056, 1069, 1083, 1098, 1135, 1141, 1153, 1161, 1166, 1182, 1196, 1211, 1228, 1255, 1268, 1277, 1282, 1297, 1309, 1323, 1347, 1354, 1355, 1368, 1378, 1386, 1390, 1398, 1402, 1409, 1416, 1454, 1473, 1489, 1490, 1495, 1498, 1504, 1509, 1511, 1514, 1516, 1522, 1701, 2913, 2920, 2936, 3003, 3013, 3019, 3034, 3036, 3043, 3047, 3053, 3058, 3069, 3080, 3082, 3085, 3085, 3107, 3110, 3131, 3447, 3486, 3541
Zero-point energy: 904 kJ/mol
Entropy at 298.15 K (vibrations below 60 cm^-1 counted as 60): 471.4 J/(mol K)
Rotational constants (GHz): 0.928, 0.600, 0.535

CN1CC[C@@]2(Oc3ncnnc3Cc3ccccc3)SCC[C@@H]12, C17H20N4OS:

Vibrational wavenumbers, cm⁻¹: 22, 36, 53, 55, 67, 83, 92, 133, 149, 155, 172, 216, 242, 246, 276, 300, 306, 324, 350, 368, 408, 410, 430, 445, 467, 492, 571, 584, 598, 604, 628, 632, 663, 678, 698, 709, 723, 746, 796, 807, 822, 842, 858, 860, 885, 910, 928, 950, 963, 971, 973, 988, 996, 1005, 1018, 1026, 1033, 1049, 1054, 1076, 1084, 1101, 1103, 1142, 1153, 1171, 1172, 1188, 1201, 1203, 1211, 1217, 1219, 1240, 1249, 1277, 1290, 1300, 1309, 1319, 1329, 1348, 1353, 1359, 1368, 1375, 1392, 1412, 1456, 1462, 1469, 1479, 1486, 1488, 1490, 1504, 1507, 1524, 1533, 1575, 1614, 1632, 1652, 2926, 2931, 2942, 3048, 3058, 3075, 3083, 3091, 3094, 3099, 3108, 3128, 3134, 3152, 3169, 3175, 3185, 3194, 3206, 3206
Zero-point energy: 926 kJ/mol
Entropy at 298.15 K (vibrations below 60 cm^-1 counted as 60): 605.0 J/(mol K)
Rotational constants (GHz): 0.319, 0.250, 0.173

CN1CC[C@@H]2C[C@@H]21, C6H11N:

Vibrational wavenumbers, cm⁻¹: 172, 242, 279, 333, 372, 489, 597, 649, 758, 830, 854, 873, 930, 968, 997, 1002, 1037, 1074, 1092, 1117, 1127, 1161, 1190, 1206, 1224, 1246, 1300, 1324, 1340, 1392, 1400, 1456, 1488, 1497, 1500, 1509, 1536, 2950, 2960, 3056, 3074, 3084, 3104, 3120, 3140, 3180, 3194, 3230
Zero-point energy: 429 kJ/mol
Entropy at 298.15 K (vibrations below 60 cm^-1 counted as 60): 326.4 J/(mol K)
Rotational constants (GHz): 4.417, 2.848, 2.100